**Proton affinities (computed, gas phase, 298.15 K, from a machine-learned potential, ±2 kJ/mol)**

NC(=O)C=CC=CCC(=O)O:

| ion formed | atom | proton affinity (kJ/mol) |
| --- | --- | --- |
| NC(=[OH+])C=CC=CCC(=O)O | O | 919.3 |

CC(=O)NCNS(=O)(=O)CS:

| ion formed | atom | proton affinity (kJ/mol) |
| --- | --- | --- |
| CC(=[OH+])NCNS(=O)(=O)CS | O | 900.9 |

CS(=O)(=O)CCCCC1CC1:

| ion formed | atom | proton affinity (kJ/mol) |
| --- | --- | --- |
| CS(=O)(=[OH+])CCCCC1CC1 | O | 823.9 |

CC(C)(C)COCC1CC1:

| ion formed | atom | proton affinity (kJ/mol) |
| --- | --- | --- |
| CC(C)(C)C[OH+]CC1CC1 | O | 854.5 |

CS(=O)c1cccc(CBr)c1:

| ion formed | atom | proton affinity (kJ/mol) |
| --- | --- | --- |
| CS(=[OH+])c1cccc(CBr)c1 | O | 896.6 |